# Acidities, computed (gas phase, 298.15 K, machine-learned potential, ±0.6 kcal/mol)

## C#CCC=Cc1cccc(C(=O)OC)c1

ion formed: atom | deprotonation enthalpy (kcal/mol)
- [C-]#CCC=Cc1cccc(C(=O)OC)c1: C | 374.0

## C#CCC=Cc1cccc(C(C)(C)C)c1

- [C-]#CCC=Cc1cccc(C(C)(C)C)c1: C | 373.5

## C#CCC=Cc1cccc(C(F)(F)F)c1

- [C-]#CCC=Cc1cccc(C(F)(F)F)c1: C | 372.3

## C#CCC=Cc1cccc(C)c1

- [C-]#CCC=Cc1cccc(C)c1: C | 376.3

## C#CCC=Cc1cccc(Cc2ccccc2)c1

- [C-]#CCC=Cc1cccc(Cc2ccccc2)c1: C | 371.8

## C#CCC=Cc1cccc(NC(C)=O)c1

- C#CCC=Cc1cccc([N-]C(C)=O)c1: N | 346.7
- C#CCC=Cc1cccc(NC([CH2-])=O)c1: C | 365.7
- [C-]#CCC=Cc1cccc(NC(C)=O)c1: C | 366.5

## C#CCC=Cc1cccc(S(C)(=O)=O)c1

- C#CCC=Cc1cccc(S([CH2-])(=O)=O)c1: C | 362.4
- [C-]#CCC=Cc1cccc(S(C)(=O)=O)c1: C | 367.1

## C#Cc1cccc(C=CCBr)c1

- [C-]#Cc1cccc(C=CCBr)c1: C | 367.1